Calculated geometry of CC(=O)CC(=O)C[C@H](O)CC(=O)O, C8H12O5 (isolated molecules, Å, at the energy minimum)

Rotational constants (GHz): 1.083, 0.563, 0.486

25
C8H12O5
C -1.57 1.15 -0.41
H -2.34 0.71 1.51
O -2.60 0.81 -0.95
H 1.83 2.09 -2.72
C -0.33 -0.06 1.47
C -1.38 0.98 1.08
H -1.66 -1.76 1.30
O -0.11 -3.72 1.15
H 2.40 0.40 -2.69
C -0.69 -1.44 0.93
H 1.55 -0.30 1.21
C 0.48 0.70 -1.81
H -0.88 2.30 -2.06
H -1.07 1.94 1.50
O 1.47 -2.23 1.66
O 0.92 0.39 0.98
H 0.63 -4.30 1.36
H 2.39 1.39 -1.21
C 1.87 1.17 -2.14
O 0.11 -0.43 -2.03
C -0.44 1.76 -1.21
C 0.34 -2.47 1.29
H -0.30 -0.11 2.56
H 0.15 2.45 -0.61
H -0.76 -1.42 -0.16